Computed conformers of N[C@H]1COC[C@H]2CCN[C@@]21OC#CC1CCCCC1 (gas phase, atoms numbered as in the SMILES, hydrogens last, machine-learned potential, ±0.4 kJ/mol)

conformer: shape, energy above the lowest (kJ/mol)
- 1: H20-N1-C2-C3 169°; N9-C10-O11-C12 -36°; N1 on C2 equatorial; C7 on C6 equatorial; N9 on C10 equatorial; O11 on C10 axial; C13 on C14 equatorial, 0.00
- 2: H20-N1-C2-C3 169°; N9-C10-O11-C12 -35°; N1 on C2 equatorial; C7 on C6 equatorial; N9 on C10 equatorial; O11 on C10 axial; C13 on C14 equatorial, 0.52
- 3: H20-N1-C2-C3 175°; N9-C10-O11-C12 -36°; N1 on C2 equatorial; C7 on C6 equatorial; N9 on C10 equatorial; O11 on C10 axial; C13 on C14 equatorial, 11.76
- 4: H20-N1-C2-C3 56°; N9-C10-O11-C12 -33°; N1 on C2 equatorial; C7 on C6 equatorial; N9 on C10 equatorial; O11 on C10 axial; C13 on C14 equatorial, 12.28
- 5: H20-N1-C2-C3 64°; N9-C10-O11-C12 180°; N1 on C2 equatorial; C7 on C6 equatorial; N9 on C10 equatorial; O11 on C10 axial; C13 on C14 equatorial, 25.87